# Enthalpies of homolysis (computed, gas phase, 298.15 K, machine-learned potential, ±2 kJ/mol)

## OCCc1cc(O)on1

bond,radicals formed,enthalpy of homolysis (kJ/mol)
C-H,OCCc1[c]c(O)on1 + [H] (hydrogen atom),513.6
C-O,OCCc1c[c]on1 + [OH] (hydroxyl radical),495.0
C-C,[CH2]CO + Oc1c[c]no1,460.5
O-H,[O]CCc1cc(O)on1 + [H] (hydrogen atom),443.5
C-O,[OH] (hydroxyl radical) + [CH2]Cc1cc(O)on1,400.6
C-H,O[CH]Cc1cc(O)on1 + [H] (hydrogen atom),395.3
C-H,OC[CH]c1cc(O)on1 + [H] (hydrogen atom),384.9
C-C,[CH2]O + [CH2]c1cc(O)on1,332.0
O-H,[O]c1cc(CCO)no1 + [H] (hydrogen atom),327.7

## C#CCC(C)(C)OB(O)c1csnn1

bond,radicals formed,enthalpy of homolysis (kJ/mol)
B-O,C#CCC(C)(C)O[B]c1csnn1 + [OH] (hydroxyl radical),631.0
B-O,C#CCC(C)(C)[O] + O[B]c1csnn1,587.4
C-H,[C]#CCC(C)(C)OB(O)c1csnn1 + [H] (hydrogen atom),557.9
C-B,C#CCC(C)(C)O[B]O + [c]1csnn1,536.0
C-C,[C]#C + [CH2]C(C)(C)OB(O)c1csnn1,528.0
C-H,C#CCC(C)(C)OB(O)c1[c]snn1 + [H] (hydrogen atom),500.5
O-H,C#CCC(C)(C)OB([O])c1csnn1 + [H] (hydrogen atom),494.6
C-H,C#CCC([CH2])(C)OB(O)c1csnn1 + [H] (hydrogen atom),431.2
C-O,C#CC[C](C)C + [O]B(O)c1csnn1,407.0
C-H,C#C[CH]C(C)(C)OB(O)c1csnn1 + [H] (hydrogen atom),379.1
C-C,C#CC[C](C)OB(O)c1csnn1 + [CH3] (methyl radical),374.3
C-C,C#C[CH2] + C[C](C)OB(O)c1csnn1,320.7